Calculated bond dissociation enthalpy by substituent (gas phase, 298.15 K, ±0.4 kcal/mol)

substituent: molecule, product, bond dissociation enthalpy (kcal/mol)
- vinyl: C=CCC(O)CC, C=CCC(O)[CH]C + [H], 100.0
- phenyl: CCC(O)Cc1ccccc1, C[CH]C(O)Cc1ccccc1 + [H], 100.0
- mercapto: CCC(O)CS, C[CH]C(O)CS + [H], 100.2
- carboxy: CCC(O)CC(=O)O, C[CH]C(O)CC(=O)O + [H], 100.2
- methylperoxy: CCC(O)COOC, C[CH]C(O)COOC + [H], 100.4